## Computed heats of reaction (gas phase, 298.15 K, ±0.7 kcal/mol)

{"reaction": "CSOC(=O)CC(=O)O → CSOC(C)=O + O=C=O", "heat_of_reaction_kcal_per_mol": -10.2, "gibbs_energy_of_reaction_kcal_per_mol": -21.2}
{"reaction": "CSOC(=O)CC(=O)O + C → CC(=O)O + CSOC(C)=O", "heat_of_reaction_kcal_per_mol": -1.1, "gibbs_energy_of_reaction_kcal_per_mol": -4.1}
{"reaction": "CSOC(=O)CC(=O)O + C → CCC(=O)O + CSOC=O", "heat_of_reaction_kcal_per_mol": 6.2, "gibbs_energy_of_reaction_kcal_per_mol": 4.1}
{"reaction": "CSOC(=O)CC(=O)O + CN → CNC(=O)CC(=O)OSC + O", "heat_of_reaction_kcal_per_mol": -9.1, "gibbs_energy_of_reaction_kcal_per_mol": -8.2}
{"reaction": "N#CCOC(=O)CC(=O)O + CO → COC(=O)CC(=O)OCC#N + O", "heat_of_reaction_kcal_per_mol": -5.3, "gibbs_energy_of_reaction_kcal_per_mol": -4.1}
{"reaction": "N#CCOC(=O)CC(=O)O + ClCl → N#CCOC(=O)C(Cl)C(=O)O + Cl", "heat_of_reaction_kcal_per_mol": -20.4, "gibbs_energy_of_reaction_kcal_per_mol": -19.6}
{"reaction": "N#CCOC(=O)CC(=O)O + ClCl → N#CC(Cl)OC(=O)CC(=O)O + Cl", "heat_of_reaction_kcal_per_mol": -23.8, "gibbs_energy_of_reaction_kcal_per_mol": -23.0}
{"reaction": "N#CCOC(=O)CC(=O)O + O → N#CCO + O=C(O)CC(=O)O", "heat_of_reaction_kcal_per_mol": 2.2, "gibbs_energy_of_reaction_kcal_per_mol": 1.0}
{"reaction": "N#COC(=O)CC(=O)O + CO → COC(=O)CC(=O)OC#N + O", "heat_of_reaction_kcal_per_mol": -5.7, "gibbs_energy_of_reaction_kcal_per_mol": -4.4}
{"reaction": "N#COC(=O)CC(=O)O + O → N#CO + O=C(O)CC(=O)O", "heat_of_reaction_kcal_per_mol": -6.8, "gibbs_energy_of_reaction_kcal_per_mol": -7.1}
{"reaction": "N#COC(=O)CC(=O)O + ClCl → N#COC(=O)C(Cl)C(=O)O + Cl", "heat_of_reaction_kcal_per_mol": -19.3, "gibbs_energy_of_reaction_kcal_per_mol": -18.6}
{"reaction": "N#COC(=O)CC(=O)O + C → CCC(=O)OC#N + O=CO", "heat_of_reaction_kcal_per_mol": 3.5, "gibbs_energy_of_reaction_kcal_per_mol": 1.5}
{"reaction": "N#Cc1ccc(OC(=O)CC(=O)O)cc1 + CN → CNC(=O)CC(=O)Oc1ccc(C#N)cc1 + O", "heat_of_reaction_kcal_per_mol": -8.8, "gibbs_energy_of_reaction_kcal_per_mol": -8.0}
{"reaction": "N#Cc1ccc(OC(=O)CC(=O)O)cc1 + ClCl → N#Cc1ccc(OC(=O)CC(=O)O)cc1Cl + Cl", "heat_of_reaction_kcal_per_mol": -26.8, "gibbs_energy_of_reaction_kcal_per_mol": -26.1}
{"reaction": "N#Cc1ccc(OC(=O)CC(=O)O)cc1 → CC(=O)Oc1ccc(C#N)cc1 + O=C=O", "heat_of_reaction_kcal_per_mol": -10.0, "gibbs_energy_of_reaction_kcal_per_mol": -21.6}
{"reaction": "N#Cc1ccc(OC(=O)CC(=O)O)cc1 + O → N#Cc1ccc(O)cc1 + O=C(O)CC(=O)O", "heat_of_reaction_kcal_per_mol": -2.5, "gibbs_energy_of_reaction_kcal_per_mol": -4.0}
{"reaction": "NC(=O)OC(=O)CC(=O)O + O → NC(=O)O + O=C(O)CC(=O)O", "heat_of_reaction_kcal_per_mol": -8.6, "gibbs_energy_of_reaction_kcal_per_mol": -9.6}
{"reaction": "NC(=O)OC(=O)CC(=O)O → CC(=O)OC(N)=O + O=C=O", "heat_of_reaction_kcal_per_mol": -11.3, "gibbs_energy_of_reaction_kcal_per_mol": -22.2}
{"reaction": "NC(=O)OC(=O)CC(=O)O + ClCl → NC(=O)OC(=O)C(Cl)C(=O)O + Cl", "heat_of_reaction_kcal_per_mol": -20.8, "gibbs_energy_of_reaction_kcal_per_mol": -20.1}
{"reaction": "NC(=O)OC(=O)CC(=O)O + O → N + O=C(O)CC(=O)OC(=O)O", "heat_of_reaction_kcal_per_mol": 4.5, "gibbs_energy_of_reaction_kcal_per_mol": 5.0}
{"reaction": "Nc1ccc(OC(=O)CC(=O)O)cc1 + O → Nc1ccc(O)cc1 + O=C(O)CC(=O)O", "heat_of_reaction_kcal_per_mol": 0.0, "gibbs_energy_of_reaction_kcal_per_mol": -1.6}
{"reaction": "Nc1ccc(OC(=O)CC(=O)O)cc1 + C → CCC(=O)O + Nc1ccc(OC=O)cc1", "heat_of_reaction_kcal_per_mol": 6.4, "gibbs_energy_of_reaction_kcal_per_mol": 3.6}
{"reaction": "Nc1ccc(OC(=O)CC(=O)O)cc1 + O[N+](=O)[O-] → Nc1ccc(OC(=O)CC(=O)O)c([N+](=O)[O-])c1 + O", "heat_of_reaction_kcal_per_mol": -26.6, "gibbs_energy_of_reaction_kcal_per_mol": -24.4}
{"reaction": "Nc1ccc(OC(=O)CC(=O)O)cc1 + ClCl → Nc1ccc(OC(=O)CC(=O)O)c(Cl)c1 + Cl", "heat_of_reaction_kcal_per_mol": -28.6, "gibbs_energy_of_reaction_kcal_per_mol": -27.7}
{"reaction": "O=C(O)CC(=O)OB(O)O + CO → COC(=O)CC(=O)OB(O)O + O", "heat_of_reaction_kcal_per_mol": -5.3, "gibbs_energy_of_reaction_kcal_per_mol": -4.0}
{"reaction": "O=C(O)CC(=O)OB(O)O + C → CC(=O)O + CC(=O)OB(O)O", "heat_of_reaction_kcal_per_mol": -2.0, "gibbs_energy_of_reaction_kcal_per_mol": -4.9}
{"reaction": "O=C(O)CC(=O)OB(O)O + ClCl → O=C(O)C(Cl)C(=O)OB(O)O + Cl", "heat_of_reaction_kcal_per_mol": -20.9, "gibbs_energy_of_reaction_kcal_per_mol": -20.2}
{"reaction": "O=C(O)CC(=O)OB(O)O + C → CCC(=O)O + O=COB(O)O", "heat_of_reaction_kcal_per_mol": 6.0, "gibbs_energy_of_reaction_kcal_per_mol": 3.7}
{"reaction": "O=C(O)CC(=O)OC(F)F + O → O=C(O)CC(=O)O + OC(F)F", "heat_of_reaction_kcal_per_mol": -4.8, "gibbs_energy_of_reaction_kcal_per_mol": -5.8}
{"reaction": "O=C(O)CC(=O)OC(F)F + ClCl → O=C(O)CC(=O)OC(F)(F)Cl + Cl", "heat_of_reaction_kcal_per_mol": -23.3, "gibbs_energy_of_reaction_kcal_per_mol": -22.0}
{"reaction": "O=C(O)CC(=O)OC(F)F + CO → COC(=O)CC(=O)OC(F)F + O", "heat_of_reaction_kcal_per_mol": -5.4, "gibbs_energy_of_reaction_kcal_per_mol": -4.0}
{"reaction": "O=C(O)CC(=O)OC(F)F → CC(=O)OC(F)F + O=C=O", "heat_of_reaction_kcal_per_mol": -11.3, "gibbs_energy_of_reaction_kcal_per_mol": -22.3}
{"reaction": "O=C(O)CC(=O)OC1CC1 + C → CCC(=O)O + O=COC1CC1", "heat_of_reaction_kcal_per_mol": 6.5, "gibbs_energy_of_reaction_kcal_per_mol": 3.7}
{"reaction": "O=C(O)CC(=O)OC1CC1 → CC(=O)OC1CC1 + O=C=O", "heat_of_reaction_kcal_per_mol": -9.7, "gibbs_energy_of_reaction_kcal_per_mol": -21.3}
{"reaction": "O=C(O)CC(=O)OC1CC1 + ClCl → O=C(O)CC(=O)OC1CC1Cl + Cl", "heat_of_reaction_kcal_per_mol": -26.9, "gibbs_energy_of_reaction_kcal_per_mol": -26.6}
{"reaction": "O=C(O)CC(=O)OC1CC1 + CO → COC(=O)CC(=O)OC1CC1 + O", "heat_of_reaction_kcal_per_mol": -4.5, "gibbs_energy_of_reaction_kcal_per_mol": -3.7}
{"reaction": "O=C(O)CC(=O)OC1CCC1 → CC(=O)OC1CCC1 + O=C=O", "heat_of_reaction_kcal_per_mol": -9.4, "gibbs_energy_of_reaction_kcal_per_mol": -21.2}
{"reaction": "O=C(O)CC(=O)OC1CCC1 + [H][H] → CCC(C)OC(=O)CC(=O)O", "heat_of_reaction_kcal_per_mol": -35.6, "gibbs_energy_of_reaction_kcal_per_mol": -28.7}
{"reaction": "O=C(O)CC(=O)OC1CCC1 + O → O=C(O)CC(=O)O + OC1CCC1", "heat_of_reaction_kcal_per_mol": 5.2, "gibbs_energy_of_reaction_kcal_per_mol": 3.5}
{"reaction": "O=C(O)CC(=O)OC1CCC1 + C → CCC(=O)OC1CCC1 + O=CO", "heat_of_reaction_kcal_per_mol": 6.9, "gibbs_energy_of_reaction_kcal_per_mol": 4.2}
{"reaction": "O=C(O)CC(=O)OC1CO1 + O → O=C(O)CC(=O)OC(O)CO", "heat_of_reaction_kcal_per_mol": -27.8, "gibbs_energy_of_reaction_kcal_per_mol": -17.0}
{"reaction": "O=C(O)CC(=O)OC1CO1 + C → CC(=O)O + CC(=O)OC1CO1", "heat_of_reaction_kcal_per_mol": -1.7, "gibbs_energy_of_reaction_kcal_per_mol": -5.3}
{"reaction": "O=C(O)CC(=O)OC1CO1 + CN → CNC(=O)CC(=O)OC1CO1 + O", "heat_of_reaction_kcal_per_mol": -9.8, "gibbs_energy_of_reaction_kcal_per_mol": -9.4}
{"reaction": "O=C(O)CC(=O)OC1CO1 + O → O=C(O)CC(=O)O + OC1CO1", "heat_of_reaction_kcal_per_mol": 0.0, "gibbs_energy_of_reaction_kcal_per_mol": -1.5}
{"reaction": "O=C(O)CC(=O)OCc1ccccc1 + ClCl → O=C(O)CC(=O)OCc1ccccc1Cl + Cl", "heat_of_reaction_kcal_per_mol": -29.0, "gibbs_energy_of_reaction_kcal_per_mol": -28.5}
{"reaction": "O=C(O)CC(=O)OCc1ccccc1 + ClCl → O=C(O)C(Cl)C(=O)OCc1ccccc1 + Cl", "heat_of_reaction_kcal_per_mol": -20.9, "gibbs_energy_of_reaction_kcal_per_mol": -20.3}
{"reaction": "O=C(O)CC(=O)OCc1ccccc1 + ClCl → O=C(O)CC(=O)OCc1cccc(Cl)c1 + Cl", "heat_of_reaction_kcal_per_mol": -28.4, "gibbs_energy_of_reaction_kcal_per_mol": -28.0}
{"reaction": "O=C(O)CC(=O)OCc1ccccc1 + C → CCC(=O)O + O=COCc1ccccc1", "heat_of_reaction_kcal_per_mol": 6.7, "gibbs_energy_of_reaction_kcal_per_mol": 3.7}